Molecules relaxed and distorted: computed positions (bohr); atoms in the order of the SMILES, hydrogens last

## CC(C)[C@H]1O[C@@H]1OC(F)(F)F

0.0347 hartree higher:
{"atoms": ["C", "C", "C", "C", "O", "C", "O", "C", "F", "F", "F", "H", "H", "H", "H", "H", "H", "H", "H", "H"],
 "positions": [[0.71, -1.212, 3.814], [0.162, -2.291, 1.33], [1.691, -4.625, 0.615], [0.835, -0.139, -0.389], [-0.102, -0.267, -2.961], [-1.017, 1.625, -1.363], [-0.161, 4.083, -1.867], [-1.699, 5.468, -3.353], [-2.138, 4.373, -5.574], [-0.615, 7.675, -3.741], [-3.951, 5.864, -2.273], [2.598, -1.041, 4.368], [0.145, -3.07, 5.34], [-0.523, 0.113, 4.594], [-1.843, -2.702, 1.06], [1.367, -5.14, -1.349], [3.706, -4.268, 0.866], [1.173, -6.223, 1.805], [2.765, 0.552, -0.281], [-3.006, 1.535, -0.892]]}

Relaxed:
{"atoms": ["C", "C", "C", "C", "O", "C", "O", "C", "F", "F", "F", "H", "H", "H", "H", "H", "H", "H", "H", "H"],
 "positions": [[0.616, -1.519, 4.068], [0.162, -2.291, 1.33], [1.691, -4.625, 0.615], [0.835, -0.139, -0.389], [-0.102, -0.267, -2.961], [-1.017, 1.625, -1.363], [-0.161, 4.083, -1.867], [-1.699, 5.468, -3.353], [-2.138, 4.373, -5.574], [-0.615, 7.675, -3.741], [-3.951, 5.864, -2.273], [2.598, -1.041, 4.368], [0.145, -3.07, 5.34], [-0.523, 0.113, 4.594], [-1.843, -2.702, 1.06], [1.367, -5.14, -1.349], [3.706, -4.268, 0.866], [1.173, -6.223, 1.805], [2.765, 0.552, -0.281], [-3.006, 1.535, -0.892]]}

## C=C[C@H](S/C=C/S)[N+](=O)[O-]

Relaxed:
{"atoms": ["C", "C", "C", "S", "C", "C", "S", "N", "O", "O", "H", "H", "H", "H", "H", "H", "H"],
 "positions": [[3.16, 2.231, -3.295], [1.319, 1.598, -1.703], [1.678, 1.695, 1.084], [1.35, -1.323, 2.673], [-1.54, -2.429, 1.477], [-1.618, -4.575, 0.144], [-4.321, -6.111, -0.949], [-0.153, 3.551, 2.254], [-2.375, 3.347, 1.655], [0.706, 5.095, 3.729], [2.891, 2.113, -5.314], [4.982, 2.869, -2.622], [-0.505, 0.964, -2.367], [3.538, 2.388, 1.609], [-3.23, -1.396, 1.989], [0.112, -5.551, -0.347], [-5.994, -4.464, -0.009]]}

0.0053 hartree higher:
{"atoms": ["C", "C", "C", "S", "C", "C", "S", "N", "O", "O", "H", "H", "H", "H", "H", "H", "H"],
 "positions": [[3.121, 2.235, -3.306], [1.33, 1.618, -1.734], [1.679, 1.744, 1.087], [1.284, -1.302, 2.696], [-1.574, -2.388, 1.418], [-1.581, -4.557, 0.145], [-4.301, -6.052, -0.912], [-0.148, 3.541, 2.279], [-2.403, 3.392, 1.64], [0.738, 5.071, 3.68], [2.865, 2.097, -5.307], [4.96, 2.922, -2.58], [-0.513, 0.939, -2.353], [3.521, 2.385, 1.578], [-3.254, -1.385, 1.996], [0.11, -5.513, -0.302], [-6.005, -4.431, -0.015]]}

## C=CC/C=C/C=C/C=C\c1ccccc1

0.1073 hartree higher:
{"atoms": ["C", "C", "C", "C", "C", "C", "C", "C", "C", "C", "C", "C", "C", "C", "C", "H", "H", "H", "H", "H", "H", "H", "H", "H", "H", "H", "H", "H", "H", "H", "H"],
 "positions": [[-10.934, -3.322, -5.267], [-8.664, -3.203, -4.374], [-6.508, -1.639, -5.021], [-5.635, 0.058, -2.8], [-3.339, 0.037, -1.933], [-2.313, 1.743, 0.057], [0.152, 1.431, 1.11], [0.729, 3.113, 3.005], [3.068, 3.258, 4.213], [5.326, 1.69, 3.407], [7.657, 2.575, 3.479], [9.951, 1.309, 3.005], [9.678, -1.211, 2.509], [7.276, -2.445, 2.525], [5.039, -1.052, 2.957], [-12.26, -4.512, -4.682], [-11.463, -1.735, -6.801], [-8.107, -4.753, -2.841], [-7.201, -0.164, -6.487], [-4.836, -2.604, -5.71], [-6.948, 1.316, -1.884], [-1.869, -1.003, -2.781], [-3.744, 2.763, 0.907], [1.429, 0.368, 0.075], [-0.562, 4.431, 3.823], [3.341, 4.661, 5.792], [7.702, 4.802, 4.017], [11.573, 2.033, 2.992], [11.262, -2.247, 2.035], [6.974, -4.456, 1.985], [3.214, -1.951, 3.1]]}

Relaxed:
{"atoms": ["C", "C", "C", "C", "C", "C", "C", "C", "C", "C", "C", "C", "C", "C", "C", "H", "H", "H", "H", "H", "H", "H", "H", "H", "H", "H", "H", "H", "H", "H", "H"],
 "positions": [[-10.916, -3.146, -5.315], [-8.595, -3.214, -4.344], [-6.504, -1.443, -5.078], [-5.608, 0.096, -2.876], [-3.233, 0.082, -1.987], [-2.403, 1.566, 0.153], [-0.007, 1.576, 1.024], [0.787, 3.123, 3.132], [3.101, 3.202, 4.195], [5.299, 1.628, 3.562], [7.708, 2.72, 3.553], [9.833, 1.301, 2.963], [9.594, -1.256, 2.396], [7.221, -2.379, 2.45], [5.093, -0.955, 3.034], [-12.362, -4.455, -4.712], [-11.422, -1.776, -6.748], [-8.141, -4.6, -2.904], [-7.186, -0.195, -6.577], [-4.912, -2.513, -5.841], [-7.012, 1.268, -1.944], [-1.824, -1.092, -2.909], [-3.812, 2.725, 1.09], [1.393, 0.426, 0.074], [-0.628, 4.411, 3.867], [3.421, 4.611, 5.647], [7.898, 4.708, 3.998], [11.672, 2.187, 2.952], [11.25, -2.366, 1.951], [7.026, -4.374, 2.059], [3.265, -1.858, 3.139]]}

## CN(C)/N=C/C=C\C1CC1

Relaxed:
{"atoms": ["C", "N", "C", "N", "C", "C", "C", "C", "C", "C", "H", "H", "H", "H", "H", "H", "H", "H", "H", "H", "H", "H", "H", "H"],
 "positions": [[-1.808, 1.84, 4.893], [0.12, -0.041, 5.363], [-0.404, -1.686, 7.491], [1.022, -1.404, 3.371], [0.673, -0.61, 1.093], [1.799, -2.022, -0.967], [1.608, -1.439, -3.431], [0.236, 0.709, -4.544], [-0.994, 0.346, -7.095], [1.325, 1.95, -6.873], [-1.053, 3.391, 3.773], [-3.45, 1.041, 3.905], [-2.416, 2.598, 6.703], [1.162, -2.992, 7.694], [-0.581, -0.551, 9.198], [-2.149, -2.772, 7.223], [-0.393, 1.087, 0.666], [2.871, -3.671, -0.41], [2.551, -2.662, -4.782], [-0.748, 1.947, -3.256], [-2.78, 1.271, -7.425], [-0.798, -1.493, -7.957], [1.123, 3.971, -7.05], [3.081, 1.191, -7.583]]}

0.1640 hartree higher:
{"atoms": ["C", "N", "C", "N", "C", "C", "C", "C", "C", "C", "H", "H", "H", "H", "H", "H", "H", "H", "H", "H", "H", "H", "H", "H"],
 "positions": [[-1.57, 1.924, 4.932], [0.144, 0.049, 5.398], [-0.382, -1.644, 7.412], [0.896, -1.474, 3.409], [0.637, -0.613, 0.998], [1.643, -2.289, -1.204], [1.576, -1.635, -3.667], [0.131, 0.753, -4.412], [-1.134, 0.581, -6.854], [1.46, 1.91, -6.883], [-1.02, 3.389, 3.679], [-3.486, 0.933, 3.744], [-2.136, 2.57, 6.775], [1.278, -3.361, 7.692], [-0.551, -0.826, 9.175], [-2.027, -2.627, 7.175], [-0.487, 0.878, 0.704], [3.044, -3.919, -0.367], [2.316, -2.59, -4.775], [-0.771, 2.001, -3.241], [-2.887, 1.219, -7.514], [-0.835, -1.407, -7.895], [1.184, 4.042, -7.001], [3.187, 1.179, -7.718]]}

## C#CCC[C@H](C)OC(=O)CCCO

0.2372 hartree higher:
{"atoms": ["C", "C", "C", "C", "C", "C", "O", "C", "O", "C", "C", "C", "O", "H", "H", "H", "H", "H", "H", "H", "H", "H", "H", "H", "H", "H", "H", "H", "H"],
 "positions": [[2.688, -5.933, 3.764], [2.462, -5.422, 1.534], [1.984, -5.621, -1.55], [-0.925, -4.888, -2.222], [-1.849, -2.386, -1.014], [-4.472, -2.01, -1.839], [-0.185, -0.406, -1.663], [-0.415, 1.346, -0.147], [-1.38, 1.865, 1.774], [1.285, 3.511, -0.912], [1.112, 6.335, 0.111], [1.52, 6.564, 2.854], [-0.346, 5.961, 4.555], [2.604, -6.356, 5.66], [3.228, -3.377, -2.112], [2.843, -7.075, -2.507], [-1.272, -4.727, -4.456], [-2.033, -6.601, -1.962], [-1.777, -2.456, 1.25], [-4.754, -1.707, -3.892], [-5.246, -0.602, -0.913], [-5.805, -3.598, -1.691], [1.138, 3.431, -2.893], [3.43, 2.972, -0.579], [2.122, 7.428, -0.711], [-0.656, 6.853, -0.05], [2.427, 8.298, 3.29], [3.33, 5.257, 3.772], [-0.987, 4.436, 3.861]]}

Relaxed:
{"atoms": ["C", "C", "C", "C", "C", "C", "O", "C", "O", "C", "C", "C", "O", "H", "H", "H", "H", "H", "H", "H", "H", "H", "H", "H", "H", "H", "H", "H", "H"],
 "positions": [[2.447, -5.842, 3.449], [2.279, -5.619, 1.187], [1.992, -5.309, -1.543], [-0.756, -4.852, -2.322], [-1.938, -2.573, -1.057], [-4.614, -2.09, -1.934], [-0.351, -0.44, -1.723], [-0.371, 1.526, -0.134], [-1.716, 1.626, 1.712], [1.513, 3.496, -0.941], [1.162, 6.129, 0.181], [1.701, 6.385, 3.004], [-0.382, 5.829, 4.57], [2.616, -6.042, 5.437], [3.15, -3.724, -2.163], [2.705, -6.989, -2.496], [-0.839, -4.611, -4.369], [-1.896, -6.5, -1.841], [-1.873, -2.777, 0.988], [-4.659, -1.814, -3.973], [-5.388, -0.427, -1.009], [-5.802, -3.704, -1.465], [1.48, 3.568, -2.998], [3.374, 2.752, -0.43], [2.461, 7.374, -0.829], [-0.744, 6.824, -0.191], [2.207, 8.336, 3.415], [3.338, 5.209, 3.498], [-1.097, 4.26, 3.973]]}

## CN(C)/C=C/C=C/c1ccc(C(F)(F)F)cc1

0.3116 hartree higher:
{"atoms": ["C", "N", "C", "C", "C", "C", "C", "C", "C", "C", "C", "C", "F", "F", "F", "C", "C", "H", "H", "H", "H", "H", "H", "H", "H", "H", "H", "H", "H", "H", "H"],
 "positions": [[1.603, 8.366, -4.121], [3.409, 7.407, -2.395], [4.989, 9.074, -0.763], [2.855, 4.874, -1.001], [0.994, 3.541, -1.517], [0.442, 1.172, -0.578], [-1.236, -0.339, -0.977], [-1.831, -3.058, 0.14], [-3.73, -4.807, -0.496], [-3.852, -6.907, 0.502], [-2.522, -7.739, 2.607], [-3.165, -10.014, 3.876], [-4.265, -11.741, 2.037], [-0.952, -11.255, 4.538], [-4.357, -9.735, 5.787], [-0.62, -6.037, 3.617], [-0.249, -4.062, 2.234], [-0.197, 8.838, -3.014], [1.052, 6.984, -5.224], [2.573, 9.979, -4.809], [5.498, 10.499, -2.079], [6.16, 8.219, 0.317], [3.418, 10.194, 0.509], [4.233, 4.743, 0.31], [-0.679, 4.014, -3.119], [1.88, 0.742, 0.904], [-2.546, 0.198, -2.325], [-4.672, -3.959, -2.127], [-5.565, -8.183, -0.399], [0.308, -6.817, 4.797], [1.38, -2.747, 3.461]]}

Relaxed:
{"atoms": ["C", "N", "C", "C", "C", "C", "C", "C", "C", "C", "C", "C", "F", "F", "F", "C", "C", "H", "H", "H", "H", "H", "H", "H", "H", "H", "H", "H", "H", "H", "H"],
 "positions": [[1.596, 8.301, -4.068], [3.418, 7.278, -2.312], [4.722, 9.144, -0.788], [2.825, 5.041, -1.139], [0.855, 3.498, -1.664], [0.565, 1.098, -0.415], [-1.327, -0.542, -0.888], [-1.709, -2.993, 0.321], [-3.615, -4.583, -0.589], [-4.051, -6.944, 0.467], [-2.57, -7.76, 2.474], [-3.061, -10.264, 3.692], [-4.223, -11.876, 2.129], [-0.923, -11.375, 4.464], [-4.541, -10.046, 5.744], [-0.67, -6.203, 3.423], [-0.249, -3.851, 2.361], [-0.182, 8.815, -3.135], [1.188, 6.918, -5.535], [2.389, 9.975, -4.953], [5.675, 10.493, -2.012], [6.134, 8.208, 0.375], [3.429, 10.18, 0.457], [4.166, 4.481, 0.304], [-0.544, 4.024, -3.061], [1.991, 0.619, 0.978], [-2.706, -0.036, -2.32], [-4.763, -3.954, -2.16], [-5.523, -8.147, -0.273], [0.475, -6.84, 4.989], [1.225, -2.67, 3.135]]}